**Computed proton affinities (gas phase, 298.15 K, ±0.02 eV)**

OCCN=CC=Cc1cccs1

| ion formed | atom | proton affinity (eV) |
| --- | --- | --- |
| OCC[NH+]=CC=Cc1cccs1 | N | 10.257 |

CC(=O)OCN=CCCO

| ion formed | atom | proton affinity (eV) |
| --- | --- | --- |
| CC(=O)OC[NH+]=CCCO | N | 9.823 |
| CC(=O)[OH+]CN=CCCO | O | 8.335 |

CNC(=O)C(N)C#N

| ion formed | atom | proton affinity (eV) |
| --- | --- | --- |
| CNC(=[OH+])C(N)C#N | O | 9.082 |
| CNC(=O)C([NH3+])C#N | N | 9.028 |
| CNC(=O)C(N)C#[NH+] | N | 8.362 |

COC(=O)C1CCCC(c2ccccc2)O1

| ion formed | atom | proton affinity (eV) |
| --- | --- | --- |
| COC(=[OH+])C1CCCC(c2ccccc2)O1 | O | 9.159 |
| COC(=O)C1CCCC(c2ccccc2)[OH+]1 | O | 9.057 |
| C[OH+]C(=O)C1CCCC(c2ccccc2)O1 | O | 8.402 |

CC(=O)Nc1cc(-c2ccc(C)cc2)on1

| ion formed | atom | proton affinity (eV) |
| --- | --- | --- |
| CC(=O)Nc1cc(-c2ccc(C)cc2)o[nH+]1 | N | 9.685 |
| CC(=[OH+])Nc1cc(-c2ccc(C)cc2)on1 | O | 9.442 |

COC(=O)NCS

| ion formed | atom | proton affinity (eV) |
| --- | --- | --- |
| COC(=[OH+])NCS | O | 8.929 |
| COC(=O)NC[SH2+] | S | 8.092 |
| C[OH+]C(=O)NCS | O | 7.630 |

C#CCOC(=O)c1cccc(C(=O)OC)c1

| ion formed | atom | proton affinity (eV) |
| --- | --- | --- |
| C#CCOC(=O)c1cccc(C(=[OH+])OC)c1 | O | 8.741 |
| C#CCOC(=[OH+])c1cccc(C(=O)OC)c1 | O | 8.735 |
| C#CCOC(=O)c1cccc(C(=O)[OH+]C)c1 | O | 7.844 |
| C#CC[OH+]C(=O)c1cccc(C(=O)OC)c1 | O | 7.819 |

COC(=O)C1CCCC(C(C)=O)C1

| ion formed | atom | proton affinity (eV) |
| --- | --- | --- |
| COC(=[OH+])C1CCCC(C(C)=O)C1 | O | 8.938 |
| COC(=O)C1CCCC(C(C)=[OH+])C1 | O | 8.908 |

CC(=O)Nc1ccc2ccccc2n1

| ion formed | atom | proton affinity (eV) |
| --- | --- | --- |
| CC(=O)Nc1ccc2ccccc2[nH+]1 | N | 10.174 |

FC(F)(F)N1CCCCc2n[nH]cc21

| ion formed | atom | proton affinity (eV) |
| --- | --- | --- |
| FC(F)(F)N1CCCCc2[nH+][nH]cc21 | N | 9.418 |
| FC(F)(F)[NH+]1CCCCc2n[nH]cc21 | N | 8.800 |

CC(C)N1COCC(C(C)(C)C)C2CC2C1

| ion formed | atom | proton affinity (eV) |
| --- | --- | --- |
| CC(C)[NH+]1COCC(C(C)(C)C)C2CC2C1 | N | 10.199 |

C=COCC=CSC

| ion formed | atom | proton affinity (eV) |
| --- | --- | --- |
| C=COCC=C[SH+]C | S | 8.650 |